## Interaction energies (computed, isolated molecules, molecules kept rigid in the shapes that they have in contact, zero with the same shapes far apart, ±0.4 kJ/mol)

### O=C=CCCl and Cc1ccccc1 (toluene), Cl···C

| distance (Å) | interaction energy (kJ/mol) |
| --- | --- |
| 3.29 | -15 |
| 3.49 | -23 |
| 3.69 | -25 |
| 3.89 | -24 |
| 4.09 | -21 |
| 4.39 | -17 |
| 4.69 | -13 |
| 5.19 | -8 |
| 5.69 | -5 |
| 6.69 | -2 |
| 7.69 | -1 |
| 9.69 | 0 |

### CN (methylamine) and Oc1ccccn1 (2-hydroxypyridine), N···H

| distance (Å) | interaction energy (kJ/mol) |
| --- | --- |
| 1.35 | -14 |
| 1.55 | -45 |
| 1.75 | -52 |
| 1.95 | -48 |
| 2.15 | -41 |
| 2.45 | -30 |
| 2.75 | -21 |
| 3.25 | -11 |
| 3.75 | -6 |
| 4.75 | -2 |
| 5.75 | -1 |
| 7.75 | 0 |

### CN(C=O)CN and S (hydrogen sulfide), O···S

| distance (Å) | interaction energy (kJ/mol) |
| --- | --- |
| 2.99 | -13 |
| 3.19 | -22 |
| 3.39 | -24 |
| 3.59 | -22 |
| 3.79 | -20 |
| 4.09 | -16 |
| 4.39 | -12 |
| 4.89 | -7 |
| 5.39 | -4 |
| 6.39 | -2 |
| 7.39 | -1 |
| 9.39 | 0 |

### C#CC/C=C/S and CNC (dimethylamine), S···N

| distance (Å) | interaction energy (kJ/mol) |
| --- | --- |
| 3.01 | -16 |
| 3.21 | -25 |
| 3.41 | -27 |
| 3.61 | -26 |
| 3.81 | -23 |
| 4.11 | -19 |
| 4.41 | -15 |
| 4.91 | -10 |
| 5.41 | -6 |
| 6.41 | -2 |
| 7.41 | -1 |
| 9.41 | 0 |

### O=c1cc[nH]c(=O)[nH]1 (uracil) and C1CCCC1 (cyclopentane), C···C

| distance (Å) | interaction energy (kJ/mol) |
| --- | --- |
| 3.14 | -7 |
| 3.34 | -15 |
| 3.54 | -17 |
| 3.74 | -16 |
| 3.94 | -13 |
| 4.24 | -10 |
| 4.54 | -7 |
| 5.04 | -4 |
| 5.54 | -2 |
| 6.54 | -1 |
| 7.54 | 0 |
| 9.54 | 0 |

### CC(=O)CO and c1ccoc1 (furan), C···C

| distance (Å) | interaction energy (kJ/mol) |
| --- | --- |
| 2.91 | -11 |
| 3.11 | -24 |
| 3.31 | -26 |
| 3.51 | -25 |
| 3.71 | -22 |
| 4.01 | -17 |
| 4.31 | -13 |
| 4.81 | -8 |
| 5.31 | -5 |
| 6.31 | -2 |
| 7.31 | -1 |
| 9.31 | 0 |